Table of single atoms of H and O, H18O4, calculated

Start (Å):
H -2.07 -1.41 -0.01
H -1.19 -1.25 -0.07
H -0.11 -1.31 0.03
H 0.90 -1.39 0.02
H 1.81 -1.34 -0.06
H 2.10 -0.56 0.02
H 2.06 0.46 -0.08
H 2.12 1.36 0.01
H 1.05 1.42 0.04
H 0.05 1.41 0.01
H -0.81 1.36 -0.01
H -1.80 1.31 0.03
H -2.10 0.67 0.04
H -2.12 -0.43 -0.08
O -2.03 -1.40 -1.00
O -2.15 -1.38 -2.06
H -2.01 1.30 -1.01
H -2.06 1.32 -2.04
O 2.02 -1.37 -1.01
O 2.05 -1.32 -2.14
H 2.15 1.40 -1.02
H 2.12 1.37 -1.97

Relaxed: 2 HO2 and 8 H2 (hydrogen)
Energy released: 29.4 eV, ±2%